## Calculated conformers (gas phase, atoms numbered as in the SMILES, hydrogens last, machine-learned potential, ±0.4 kJ/mol)

### C[C@@H]1CCCCC[C@@H]1C(=O)Nc1cnnc2ccccc12

conformer	shape	energy above the lowest (kJ/mol)
1	C7-C8-C9-O10 154°; C8-C9-N11-C12 -173°; C9-N11-C12-C13 -11°	0.0
2	C7-C8-C9-O10 -28°; C8-C9-N11-C12 177°; C9-N11-C12-C13 9°	3.6
3	C7-C8-C9-O10 -19°; C8-C9-N11-C12 174°; C9-N11-C12-C13 10°	4.3
4	C7-C8-C9-O10 -25°; C8-C9-N11-C12 174°; C9-N11-C12-C13 6°	4.4
5	C7-C8-C9-O10 157°; C8-C9-N11-C12 -176°; C9-N11-C12-C13 -13°	5.4

### C[C@@H]1CCCCC[C@H]1C(=O)Nc1cnnc2ccccc12

conformer	shape	energy above the lowest (kJ/mol)
1	C7-C8-C9-O10 79°; C8-C9-N11-C12 175°; C9-N11-C12-C13 -11°	0.0
2	C7-C8-C9-O10 84°; C8-C9-N11-C12 174°; C9-N11-C12-C13 2°	1.3
3	C7-C8-C9-O10 -123°; C8-C9-N11-C12 -179°; C9-N11-C12-C13 4°	4.5
4	C7-C8-C9-O10 85°; C8-C9-N11-C12 167°; C9-N11-C12-C13 -122°	6.4
5	C7-C8-C9-O10 49°; C8-C9-N11-C12 -175°; C9-N11-C12-C13 -3°	6.6

### C[C@@H]1CCCCC[C@@H]1[C@H](C[C@H]1N[C@@]2(CO)CC[C@@H](O)[C@H]12)OCCN

conformer	shape	energy above the lowest (kJ/mol)
1	C7-C8-C9-C10 176°; C8-C9-C10-C11 -180°; C9-C10-C11-N12 -166°; N12-C13-C14-O15 62°; C13-C14-O15-H47 63°	0.0
2	C7-C8-C9-C10 -54°; C8-C9-C10-C11 144°; C9-C10-C11-N12 -62°; N12-C13-C14-O15 -38°; C13-C14-O15-H47 53°; hydrogen bond O19-H···N24 2.01 Å	0.4

### C[C@@H]1CCCCC[C@@H]1N(C)c1ccc(/C=N\O)[nH]1

conformer	shape	energy above the lowest (kJ/mol)
1	C7-C8-N9-C10 -65°; C8-N9-C11-C12 -135°; C13-C14-C15-N16 -180°; C15-N16-O17-H40 178°; hydrogen bond N18-H···O17 2.06 Å	0.0
2	C7-C8-N9-C10 87°; C8-N9-C11-C12 121°; C13-C14-C15-N16 179°; C15-N16-O17-H40 -179°; hydrogen bond N18-H···O17 2.06 Å	3.1
3	C7-C8-N9-C10 -58°; C8-N9-C11-C12 9°; C13-C14-C15-N16 -180°; C15-N16-O17-H40 180°; hydrogen bond N18-H···O17 2.05 Å	4.3
4	C7-C8-N9-C10 51°; C8-N9-C11-C12 123°; C13-C14-C15-N16 -179°; C15-N16-O17-H40 180°; hydrogen bond N18-H···O17 2.05 Å	6.5